Distorted molecules: calculated positions (Å), relaxed positions (Å), forces (kcal/mol/Å, ±0.2) and work on the way back, half of force times distance (kcal/mol); atoms in the order of the SMILES, hydrogens last

# O=C(O)[C@H](C[N+](=O)[O-])c1ccc([N+](=O)[O-])cc1

atom x y z x0 y0 z0 Fx Fy Fz work
O1 2.097 -2.025 0.874 2.097 -2.025 0.874 0.2 0.4 -0.2 0.0
C2 2.160 -0.874 0.530 2.160 -0.874 0.530 -0.6 -0.4 0.5 0.0
O3 3.102 -0.384 -0.283 3.102 -0.384 -0.283 0.5 -0.2 -0.6 0.0
C4 1.146 0.185 0.911 1.146 0.185 0.911 0.2 0.5 0.1 0.0
C5 0.556 -0.130 2.269 0.556 -0.130 2.269 -0.4 0.2 0.5 0.0
N6 1.584 -0.067 3.360 1.584 -0.067 3.360 0.0 0.0 -0.5 0.0
O7 2.722 0.258 3.060 2.722 0.258 3.060 0.4 0.0 0.1 0.0
O8 1.195 -0.342 4.480 1.195 -0.342 4.480 -0.3 0.0 0.3 0.0
C9 0.043 0.227 -0.127 0.043 0.227 -0.127 1.9 15.6 -2.4 0.0
C10 -0.291 1.433 -0.739 -0.291 1.433 -0.739 16.1 -5.1 16.0 0.0
C11 -1.310 1.492 -1.681 -1.310 1.492 -1.681 51.5 109.1 18.6 0.0
C12 -1.930 0.417 -1.968 -1.984 0.324 -1.994 -93.0 -185.9 -36.3 11.6
N13 -3.063 0.374 -2.991 -3.063 0.374 -2.991 13.5 22.8 6.1 0.0
O14 -3.653 -0.666 -3.235 -3.653 -0.666 -3.235 10.0 4.1 8.0 0.0
O15 -3.297 1.453 -3.513 -3.297 1.453 -3.513 -5.1 -0.2 -4.5 0.0
C16 -1.678 -0.892 -1.403 -1.678 -0.892 -1.403 16.6 42.8 4.2 0.0
C17 -0.656 -0.934 -0.466 -0.656 -0.934 -0.466 -11.2 -10.6 -7.5 0.0
H18 3.688 -1.119 -0.509 3.688 -1.119 -0.509 -0.1 0.2 0.2 0.0
H19 1.651 1.148 0.936 1.651 1.148 0.936 -0.1 -0.1 0.0 0.0
H20 0.151 -1.136 2.315 0.151 -1.136 2.315 -0.2 -0.3 0.0 0.0
H21 -0.216 0.582 2.552 -0.216 0.582 2.552 0.3 -0.1 -0.1 0.0
H22 0.253 2.332 -0.484 0.253 2.332 -0.484 0.2 -0.4 0.2 0.0
H23 -1.581 2.414 -2.169 -1.581 2.414 -2.169 1.1 2.5 0.4 0.0
H24 -2.228 -1.777 -1.682 -2.228 -1.777 -1.682 -2.2 5.2 -3.3 0.0
H25 -0.391 -1.877 -0.006 -0.391 -1.877 -0.006 0.5 0.0 0.4 0.0

Sum of the work: 11.6 kcal/mol. Energy above the relaxed shape: 11.0 kcal/mol

# N/C=C\O[N+](=O)[O-]

atom x y z x0 y0 z0 Fx Fy Fz work
N1 -0.671 -0.841 -1.563 -0.671 -0.841 -1.563 23.5 -25.4 8.8 0.0
C2 0.381 -1.155 -0.664 0.345 -1.076 -0.662 -57.7 155.3 14.5 7.2
C3 0.868 -0.171 0.168 0.868 -0.171 0.168 -1.9 -41.1 -19.5 0.0
O4 0.358 1.123 0.123 0.358 1.123 0.123 -0.7 -10.0 -6.5 0.0
N5 -0.196 1.552 1.386 -0.196 1.552 1.386 -1.6 0.4 2.7 0.0
O6 -0.655 2.654 1.325 -0.655 2.654 1.325 0.9 -0.8 -0.8 0.0
O7 -0.115 0.788 2.306 -0.115 0.788 2.306 0.2 -0.2 -0.1 0.0
H8 -1.243 -1.631 -1.791 -1.243 -1.631 -1.791 -3.9 0.5 -2.7 0.0
H9 -1.193 0.007 -1.414 -1.193 0.007 -1.414 4.6 -0.9 5.9 0.0
H10 0.793 -2.058 -0.696 0.793 -2.058 -0.696 35.8 -80.9 -4.4 0.0
H11 1.709 -0.349 0.815 1.709 -0.349 0.815 0.8 3.0 2.0 0.0

Sum of the work: 7.2 kcal/mol. Energy above the relaxed shape: 6.9 kcal/mol